Vibrations (calculated, isolated molecules, harmonic)

FCC1=C[C@H](c2ccc(C(F)(F)F)cc2)C1, C12H10F4:

Harmonic vibrations (cm^-1): 10, 29, 37, 64, 93, 138, 158, 198, 242, 266, 302, 342, 399, 410, 418, 440, 512, 536, 584, 612, 625, 644, 721, 739, 759, 798, 852, 858, 868, 921, 934, 975, 985, 992, 995, 1029, 1037, 1049, 1091, 1114, 1128, 1175, 1192, 1204, 1206, 1212, 1222, 1233, 1257, 1308, 1335, 1340, 1359, 1369, 1402, 1451, 1481, 1508, 1559, 1628, 1668, 1690, 3053, 3058, 3068, 3110, 3118, 3177, 3180, 3195, 3209, 3210
Zero-point energy: 508.9 kJ/mol
Entropy at 298.15 K (vibrations below 60 cm^-1 counted as 60): 501.1 J/(mol K)
Rotational constants (GHz): 1.402, 0.200, 0.186

FC[C@H]1C=C(c2ccccc2)C1, C11H11F:

Harmonic vibrations (cm^-1): 43, 54, 87, 142, 164, 240, 312, 379, 408, 425, 454, 503, 535, 625, 694, 702, 760, 811, 842, 857, 920, 929, 937, 974, 988, 1005, 1015, 1037, 1049, 1050, 1075, 1096, 1112, 1173, 1176, 1197, 1209, 1214, 1265, 1277, 1300, 1332, 1354, 1365, 1423, 1478, 1484, 1518, 1529, 1623, 1644, 1668, 3046, 3055, 3064, 3103, 3111, 3177, 3180, 3190, 3192, 3199, 3210
Zero-point energy: 496.3 kJ/mol
Entropy at 298.15 K (vibrations below 60 cm^-1 counted as 60): 424.5 J/(mol K)
Rotational constants (GHz): 3.126, 0.404, 0.371

FC[C@H]1C=C(c2ccncc2)C1, C10H10FN:

Harmonic vibrations (cm^-1): 42, 53, 85, 141, 163, 239, 310, 377, 382, 425, 453, 502, 554, 675, 695, 748, 799, 831, 855, 882, 924, 935, 975, 981, 1004, 1006, 1044, 1053, 1077, 1087, 1102, 1114, 1175, 1207, 1213, 1238, 1252, 1268, 1282, 1309, 1354, 1369, 1424, 1444, 1480, 1519, 1527, 1598, 1636, 1670, 3047, 3058, 3069, 3104, 3115, 3173, 3175, 3194, 3196, 3198
Zero-point energy: 465.4 kJ/mol
Entropy at 298.15 K (vibrations below 60 cm^-1 counted as 60): 423.6 J/(mol K)
Rotational constants (GHz): 3.238, 0.401, 0.369

Fc1ccc([C@H]2C=C(C3CC3)C2)cc1, C13H13F:

Harmonic vibrations (cm^-1): 28, 34, 51, 104, 152, 170, 232, 255, 329, 395, 418, 423, 443, 498, 544, 549, 632, 657, 718, 734, 795, 829, 831, 835, 849, 855, 892, 917, 921, 948, 959, 979, 992, 1014, 1034, 1051, 1079, 1096, 1110, 1111, 1129, 1164, 1175, 1190, 1206, 1219, 1225, 1236, 1262, 1271, 1301, 1320, 1363, 1426, 1450, 1472, 1477, 1513, 1551, 1642, 1658, 1681, 3046, 3055, 3102, 3146, 3151, 3164, 3178, 3179, 3187, 3213, 3214, 3234, 3248
Zero-point energy: 583.3 kJ/mol
Entropy at 298.15 K (vibrations below 60 cm^-1 counted as 60): 459.6 J/(mol K)
Rotational constants (GHz): 2.417, 0.275, 0.260

N#CC1=C[C@H](N)C1, C5H6N2:

Harmonic vibrations (cm^-1): 97, 160, 254, 307, 374, 465, 519, 546, 598, 777, 832, 877, 930, 961, 1009, 1092, 1118, 1193, 1207, 1214, 1259, 1288, 1423, 1481, 1635, 1660, 2272, 3065, 3072, 3126, 3221, 3505, 3597
Zero-point energy: 269.9 kJ/mol
Entropy at 298.15 K (vibrations below 60 cm^-1 counted as 60): 337.1 J/(mol K)
Rotational constants (GHz): 9.845, 1.457, 1.359

N#C[C@H]1C=C([C@H]2CO2)C1, C7H7NO:

Harmonic vibrations (cm^-1): 54, 85, 144, 196, 213, 322, 419, 505, 541, 568, 652, 768, 840, 861, 893, 940, 970, 982, 1008, 1057, 1099, 1122, 1160, 1170, 1183, 1214, 1232, 1268, 1329, 1345, 1409, 1482, 1526, 1693, 2288, 3077, 3090, 3114, 3138, 3150, 3211, 3220
Zero-point energy: 326.2 kJ/mol
Entropy at 298.15 K (vibrations below 60 cm^-1 counted as 60): 378.0 J/(mol K)
Rotational constants (GHz): 5.189, 0.824, 0.802